**Computed enthalpies of homolysis of OCC1=CCCC1 (gas phase, 298.15 K, ±0.4 kcal/mol)**

bond	radicals formed	enthalpy of homolysis (kcal/mol)
C-H	OCC1=[C]CCC1 + [H] (hydrogen atom)	113.9
O-H	[O]CC1=CCCC1 + [H] (hydrogen atom)	105.3
C-C	[CH2]O + [C]1=CCCC1	101.5
C-H	OCC1=CC[CH]C1 + [H] (hydrogen atom)	96.8
C-H	OCC1=CCC[CH]1 + [H] (hydrogen atom)	85.5
C-H	OCC1=C[CH]CC1 + [H] (hydrogen atom)	84.0
C-H	O[CH]C1=CCCC1 + [H] (hydrogen atom)	80.6
C-O	[OH] (hydroxyl radical) + [CH2]C1=CCCC1	79.0